Computed positions (Å) and forces (eV/Å, ±0.009), a distorted molecule. Atoms in the order of the SMILES, hydrogens last

# CC(=O)/N=C/c1ccco1

Energy above the relaxed shape: 1.73 eV

atom x y z Fx Fy Fz
C1 0.75 -1.41 3.13 0.02 -0.01 -0.03
C2 -0.31 -0.69 2.35 0.00 0.00 0.00
O3 -1.45 -0.54 2.74 -0.01 0.00 0.00
N4 0.17 -0.13 1.14 -0.07 -0.01 -0.07
C5 -0.67 -0.14 0.17 0.37 0.10 0.15
C6 -0.34 0.43 -1.11 -5.45 -2.82 1.59
C7 0.58 1.02 -1.72 13.50 3.36 6.84
C8 0.46 1.38 -2.96 -2.09 0.80 -4.99
C9 -0.80 0.93 -3.18 -1.23 -0.24 -0.81
O10 -1.31 0.34 -2.08 -1.83 -0.43 -1.00
H11 1.22 -2.16 2.49 0.00 0.01 0.01
H12 0.33 -1.86 4.01 -0.01 0.00 0.01
H13 1.53 -0.69 3.40 0.00 0.00 0.00
H14 -1.67 -0.58 0.28 0.02 0.03 -0.07
H15 1.67 1.25 -1.06 -3.23 -0.69 -1.94
H16 1.09 1.88 -3.67 0.13 -0.04 0.29
H17 -1.44 0.95 -4.04 -0.13 -0.06 0.01

Bond to hydrogen, length, relaxed length, force on H away from its neighbour:
C1–H11 1.09 1.09 -0.01
C1–H12 1.07 1.07 0.01
C1–H13 1.10 1.10 0.00
C5–H14 1.10 1.10 -0.04
C7–H15 1.29 1.08 -3.83
C8–H16 1.07 1.07 -0.13
C9–H17 1.07 1.07 0.07